Conformers, computed (gas phase, atoms numbered as in the SMILES, hydrogens last, ±0.004 eV)

CO[C@@](O)([SiH3])COC(F)(F)F

conformer: shape | energy above the lowest (eV)
- 1: C1-O2-C3-O4 -63°; O2-C3-O4-H15 -68°; O2-C3-C6-O7 68°; C3-C6-O7-C8 -179°; C6-O7-C8-F9 -59°; hydrogen bond O4-H···O7 2.21 Å | 0.000
- 2: C1-O2-C3-O4 65°; O2-C3-O4-H15 62°; O2-C3-C6-O7 -61°; C3-C6-O7-C8 178°; C6-O7-C8-F9 -61° | 0.004
- 3: C1-O2-C3-O4 -71°; O2-C3-O4-H15 -54°; O2-C3-C6-O7 -73°; C3-C6-O7-C8 -180°; C6-O7-C8-F9 -60° | 0.021
- 4: C1-O2-C3-O4 62°; O2-C3-O4-H15 65°; O2-C3-C6-O7 -162°; C3-C6-O7-C8 -180°; C6-O7-C8-F9 -60° | 0.065
- 5: C1-O2-C3-O4 59°; O2-C3-O4-H15 -92°; O2-C3-C6-O7 82°; C3-C6-O7-C8 169°; C6-O7-C8-F9 178°; hydrogen bond O4-H···O7 2.10 Å | 0.071

COc1ccc(/C=C(/C)c2ccc(N)cc2)cc1

- 1: C1-O2-C3-C4 0°; C5-C6-C7-C8 -38°; C7-C8-C10-C11 132°; C12-C13-N14-H30 157° | 0.000
- 2: C1-O2-C3-C4 -1°; C5-C6-C7-C8 144°; C7-C8-C10-C11 133°; C12-C13-N14-H30 -156° | 0.001
- 3: C1-O2-C3-C4 0°; C5-C6-C7-C8 -147°; C7-C8-C10-C11 -133°; C12-C13-N14-H30 -157° | 0.001
- 4: C1-O2-C3-C4 180°; C5-C6-C7-C8 145°; C7-C8-C10-C11 132°; C12-C13-N14-H30 -26° | 0.003

COc1ccc(/C=C(\C)c2ccc(N)cc2)cc1

- 1: C1-O2-C3-C4 179°; C5-C6-C7-C8 142°; C7-C8-C10-C11 31°; C12-C13-N14-H30 -157° | 0.000
- 2: C1-O2-C3-C4 179°; C5-C6-C7-C8 40°; C7-C8-C10-C11 149°; C12-C13-N14-H30 -156° | 0.002
- 3: C1-O2-C3-C4 -180°; C5-C6-C7-C8 -141°; C7-C8-C10-C11 38°; C12-C13-N14-H30 -157° | 0.005
- 4: C1-O2-C3-C4 -180°; C5-C6-C7-C8 -43°; C7-C8-C10-C11 -34°; C12-C13-N14-H30 158° | 0.008

CN(C)[C@@H](C=O)CCc1ccccc1

- 1: C1-N2-C4-C5 159°; N2-C4-C5-O6 134°; N2-C4-C7-C8 160°; C4-C7-C8-C9 -59°; C7-C8-C9-C10 -68° | 0.000
- 2: C1-N2-C4-C5 -173°; N2-C4-C5-O6 -143°; N2-C4-C7-C8 177°; C4-C7-C8-C9 -65°; C7-C8-C9-C10 -77° | 0.022
- 3: C1-N2-C4-C5 -74°; N2-C4-C5-O6 130°; N2-C4-C7-C8 161°; C4-C7-C8-C9 179°; C7-C8-C9-C10 95° | 0.025
- 4: C1-N2-C4-C5 -180°; N2-C4-C5-O6 -156°; N2-C4-C7-C8 -49°; C4-C7-C8-C9 -62°; C7-C8-C9-C10 113° | 0.039
- 5: C1-N2-C4-C5 -174°; N2-C4-C5-O6 -157°; N2-C4-C7-C8 -56°; C4-C7-C8-C9 177°; C7-C8-C9-C10 86° | 0.043